Hydrolysis of the C(=O)-N bond with O by substituent, calculated (gas phase, 298.15 K, ±3 kJ/mol)

| substituent | molecule | product | reaction enthalpy (kJ/mol) |
| --- | --- | --- | --- |
| methyl | Cc1cccc(C(=O)NCN(C)C)c1 | CN(C)CN + Cc1cccc(C(=O)O)c1 | 22.2 |
| acetoxy | CC(=O)Oc1cccc(C(=O)NCN(C)C)c1 | CC(=O)Oc1cccc(C(=O)O)c1 + CN(C)CN | 25.4 |
| mercapto | CN(C)CNC(=O)c1cccc(S)c1 | CN(C)CN + O=C(O)c1cccc(S)c1 | 22.9 |
| acetyl | CC(=O)c1cccc(C(=O)NCN(C)C)c1 | CC(=O)c1cccc(C(=O)O)c1 + CN(C)CN | 22.5 |
| ethynyl | C#Cc1cccc(C(=O)NCN(C)C)c1 | C#Cc1cccc(C(=O)O)c1 + CN(C)CN | 23.4 |
| hydroxy | CN(C)CNC(=O)c1cccc(O)c1 | CN(C)CN + O=C(O)c1cccc(O)c1 | 23.1 |
| isopropyl | CC(C)c1cccc(C(=O)NCN(C)C)c1 | CC(C)c1cccc(C(=O)O)c1 + CN(C)CN | 21.5 |
| cyclopropyl | CN(C)CNC(=O)c1cccc(C2CC2)c1 | CN(C)CN + O=C(O)c1cccc(C2CC2)c1 | 18.7 |
| ethyl | CCc1cccc(C(=O)NCN(C)C)c1 | CCc1cccc(C(=O)O)c1 + CN(C)CN | 22.2 |
| methoxycarbonyl | COC(=O)c1cccc(C(=O)NCN(C)C)c1 | CN(C)CN + COC(=O)c1cccc(C(=O)O)c1 | 23.6 |
| amino | CN(C)CNC(=O)c1cccc(N)c1 | CN(C)CN + Nc1cccc(C(=O)O)c1 | 23.3 |
| methylsulfonyl | CN(C)CNC(=O)c1cccc(S(C)(=O)=O)c1 | CN(C)CN + CS(=O)(=O)c1cccc(C(=O)O)c1 | 26.7 |